# Reaction enthalpies from bond strengths, computed (isolated molecules, 298.15 K, bond dissociation enthalpies in kJ/mol, from a machine-learned potential, ±1.9 kJ/mol)

CCC(Cl)CCO + bromine (BrBr) → OCCBr + CCC(Cl)Br: ΔH -12 kJ/mol
  broken: C-C in CCC(Cl)CCO 374, Br-Br in bromine (BrBr) 192
  formed: C-Br in OCCBr 303, C-Br in CCC(Cl)Br 275

CCC(Cl)CCl + hydrogen chloride (Cl) → chlorine (ClCl) + CCCCCl: ΔH 129 kJ/mol
  broken: Cl-C in CCC(Cl)CCl 350, Cl-H in hydrogen chloride (Cl) 431
  formed: Cl-Cl in chlorine (ClCl) 242, C-H in CCCCCl 410